Acidities, computed (gas phase, 298.15 K, ±2 kJ/mol)

**N#CCC(=C=O)C=O**

{"ion_formed": "N#C[CH-]C(=C=O)C=O", "atom": "C", "deprotonation_enthalpy_kj_per_mol": 1458}

**CC(=O)N1CCC([N+](=O)[O-])CC1**

{"ion_formed": "CC(=O)N1CC[C-]([N+](=O)[O-])CC1", "atom": "C", "deprotonation_enthalpy_kj_per_mol": 1463}
{"ion_formed": "[CH2-]C(=O)N1CCC([N+](=O)[O-])CC1", "atom": "C", "deprotonation_enthalpy_kj_per_mol": 1533}

**CNc1cccc(CN(C(N)=O)c2nc(C)sc2N)c1**

{"ion_formed": "CNc1cccc(CN(C(N)=O)c2nc(C)sc2[NH-])c1", "atom": "N", "deprotonation_enthalpy_kj_per_mol": 1460}
{"ion_formed": "CNc1cccc(CN(C([NH-])=O)c2nc(C)sc2N)c1", "atom": "N", "deprotonation_enthalpy_kj_per_mol": 1472}
{"ion_formed": "C[N-]c1cccc(CN(C(N)=O)c2nc(C)sc2N)c1", "atom": "N", "deprotonation_enthalpy_kj_per_mol": 1502}

**CNC(=O)COc1ccccc1**

{"ion_formed": "C[N-]C(=O)COc1ccccc1", "atom": "N", "deprotonation_enthalpy_kj_per_mol": 1485}
{"ion_formed": "CNC(=O)[CH-]Oc1ccccc1", "atom": "C", "deprotonation_enthalpy_kj_per_mol": 1554}

**N#CC1CCN(Cc2ccccc2)CC1**

{"ion_formed": "N#C[C-]1CCN(Cc2ccccc2)CC1", "atom": "C", "deprotonation_enthalpy_kj_per_mol": 1556}

**O=C(NCC1CC1)c1cccc(C2CC2)c1**

{"ion_formed": "O=C([N-]CC1CC1)c1cccc(C2CC2)c1", "atom": "N", "deprotonation_enthalpy_kj_per_mol": 1474}